**Computed molecules in contact (isolated molecules, best geometry found, against the relaxed molecules far apart, machine-learned potential, ±0.1 kcal/mol)**

pair: interaction energy (kcal/mol) | closest contact
CSC1=CCC1 with Nc1ccccc1 (aniline): -5.6 | H···H 2.48 Å
[OH-] (hydroxide) with c1ccc2ccccc2c1 (naphthalene): -20.5 | O···H 1.94 Å